# Geometry and vibrations (computed, gas phase, Å, at the energy minimum)

## CO[C@H]1CN[C@]2(C(=O)c3nc(F)co3)[C@H](NN)CN[C@H]12, C11H16FN5O3

Harmonic vibrations (cm^-1): 22, 33, 46, 65, 90, 111, 113, 132, 164, 177, 196, 221, 237, 256, 271, 304, 337, 356, 360, 389, 411, 435, 448, 476, 542, 571, 597, 623, 644, 685, 705, 708, 761, 770, 806, 833, 845, 880, 893, 916, 943, 969, 977, 1001, 1021, 1038, 1053, 1066, 1083, 1096, 1119, 1129, 1139, 1160, 1166, 1179, 1185, 1190, 1192, 1210, 1236, 1257, 1271, 1278, 1300, 1319, 1331, 1335, 1350, 1362, 1376, 1381, 1390, 1407, 1456, 1481, 1486, 1494, 1500, 1501, 1518, 1527, 1553, 1654, 1671, 1748, 2976, 2991, 2992, 3002, 3050, 3072, 3078, 3109, 3134, 3146, 3318, 3451, 3484, 3498, 3567, 3578
Zero-point energy: 765.4 kJ/mol
Entropy at 298.15 K (vibrations below 60 cm^-1 counted as 60): 573.9 J/(mol K)
Rotational constants (GHz): 0.550, 0.230, 0.200

36
CO[C@H]1CN[C@]2(C(=O)c3nc(F)co3)[C@H](NN)CN[C@H]12
C 1.847 -2.095 -3.353
O 1.788 -0.730 -2.984
C 1.578 -0.565 -1.607
C 1.655 0.912 -1.258
N 0.998 0.959 0.045
C -0.181 0.093 -0.037
C -1.454 0.852 -0.407
O -2.221 0.529 -1.283
C -1.774 2.055 0.417
N -1.102 2.544 1.422
C -1.849 3.610 1.815
F -1.471 4.363 2.824
C -2.952 3.740 1.041
O -2.903 2.728 0.131
C -0.478 -0.753 1.228
N 0.744 -0.923 1.994
N 0.420 -1.386 3.307
C -0.870 -2.095 0.605
N 0.083 -2.291 -0.490
C 0.185 -0.970 -1.114
H 0.922 -2.617 -3.098
H 2.680 -2.595 -2.849
H 2.004 -2.127 -4.426
H 2.338 -1.120 -1.038
H 2.678 1.275 -1.188
H 1.134 1.476 -2.042
H 0.789 1.890 0.374
H -3.780 4.419 1.004
H -1.280 -0.321 1.840
H 1.253 -0.047 2.001
H 0.233 -0.604 3.926
H 1.228 -1.875 3.665
H -0.818 -2.904 1.330
H -1.882 -2.048 0.196
H 0.977 -2.481 -0.047
H -0.518 -0.903 -1.945

## CO[C@H]1CN[C@]2(C(=O)c3nc(F)co3)[C@H](NN)CN[C@@H]12, C11H16FN5O3

Harmonic vibrations (cm^-1): 26, 53, 75, 90, 92, 111, 132, 146, 168, 185, 193, 213, 248, 262, 308, 316, 331, 342, 352, 375, 392, 428, 451, 485, 553, 585, 614, 650, 672, 684, 715, 748, 749, 769, 805, 824, 849, 868, 892, 909, 930, 950, 960, 962, 980, 1006, 1041, 1049, 1068, 1086, 1091, 1128, 1146, 1162, 1171, 1188, 1195, 1203, 1224, 1226, 1247, 1251, 1253, 1277, 1291, 1306, 1322, 1354, 1357, 1371, 1380, 1383, 1394, 1423, 1451, 1480, 1483, 1494, 1495, 1499, 1507, 1527, 1564, 1662, 1684, 1738, 2974, 2980, 3009, 3027, 3036, 3059, 3100, 3109, 3123, 3146, 3320, 3419, 3534, 3540, 3556, 3557
Zero-point energy: 766.3 kJ/mol
Entropy at 298.15 K (vibrations below 60 cm^-1 counted as 60): 564.5 J/(mol K)
Rotational constants (GHz): 0.583, 0.261, 0.235

36
CO[C@H]1CN[C@]2(C(=O)c3nc(F)co3)[C@H](NN)CN[C@@H]12
C -0.913 2.556 1.564
O -1.416 1.469 0.800
C -1.259 0.218 1.438
C -1.949 -0.852 0.568
N -0.908 -1.418 -0.343
C 0.297 -0.643 -0.115
C 0.430 0.634 -0.962
O 1.449 1.285 -0.998
C -0.692 1.083 -1.847
N -1.635 0.392 -2.422
C -2.304 1.320 -3.160
F -3.343 0.975 -3.891
C -1.753 2.545 -3.013
O -0.695 2.388 -2.167
C 1.687 -1.313 -0.077
N 1.536 -2.687 0.372
N 2.685 -3.494 0.146
C 2.431 -0.461 0.988
N 1.391 0.321 1.725
C 0.151 -0.339 1.377
H -1.169 3.461 1.021
H 0.167 2.486 1.681
H -1.392 2.581 2.547
H -1.677 0.258 2.449
H -2.357 -1.644 1.195
H -2.762 -0.394 0.006
H -1.229 -1.347 -1.297
H -1.962 3.525 -3.392
H 2.201 -1.255 -1.045
H 0.755 -3.111 -0.113
H 3.172 -3.197 -0.697
H 3.321 -3.357 0.921
H 3.136 0.226 0.530
H 2.969 -1.140 1.654
H 1.562 0.263 2.720
H 0.078 -1.334 1.837

## CO[C@H]1CN[C@@]2(C(=O)c3nc(F)co3)[C@H](NN)CN[C@@H]12, C11H16FN5O3

Harmonic vibrations (cm^-1): 35, 41, 57, 79, 87, 95, 115, 121, 145, 182, 208, 224, 245, 259, 269, 295, 326, 340, 360, 375, 380, 414, 447, 512, 556, 585, 615, 639, 678, 703, 719, 731, 746, 783, 815, 820, 823, 847, 870, 886, 902, 966, 978, 989, 993, 1018, 1035, 1038, 1052, 1086, 1113, 1122, 1139, 1152, 1163, 1174, 1185, 1187, 1197, 1222, 1240, 1255, 1265, 1282, 1296, 1309, 1322, 1349, 1354, 1362, 1366, 1376, 1386, 1394, 1448, 1464, 1481, 1491, 1506, 1518, 1521, 1533, 1564, 1652, 1675, 1756, 3005, 3005, 3014, 3046, 3066, 3091, 3097, 3121, 3134, 3140, 3318, 3453, 3474, 3519, 3549, 3579
Zero-point energy: 765.1 kJ/mol
Entropy at 298.15 K (vibrations below 60 cm^-1 counted as 60): 574.8 J/(mol K)
Rotational constants (GHz): 0.604, 0.230, 0.205

36
CO[C@H]1CN[C@@]2(C(=O)c3nc(F)co3)[C@H](NN)CN[C@@H]12
C -3.363 2.137 -1.831
O -2.187 1.362 -1.736
C -1.240 1.914 -0.838
C -1.580 1.596 0.616
N -1.093 0.239 0.856
C 0.184 0.162 0.136
C 1.268 0.487 1.157
O 1.945 1.488 1.126
C 1.425 -0.473 2.282
N 0.835 -1.616 2.472
C 1.391 -2.068 3.624
F 1.032 -3.227 4.139
C 2.300 -1.190 4.108
O 2.325 -0.148 3.233
C 0.424 -1.190 -0.552
N 1.866 -1.389 -0.652
N 2.139 -2.687 -1.192
C -0.243 -0.968 -1.904
N 0.243 0.372 -2.245
C 0.114 1.187 -1.034
H -3.130 3.162 -2.133
H -3.991 1.672 -2.586
H -3.910 2.167 -0.886
H -1.153 2.989 -1.025
H -1.044 2.286 1.272
H -2.642 1.671 0.843
H -1.740 -0.433 0.462
H 2.943 -1.151 4.965
H 0.013 -2.015 0.023
H 2.230 -0.672 -1.273
H 3.017 -2.994 -0.798
H 2.254 -2.643 -2.198
H -1.334 -1.017 -1.811
H 0.074 -1.701 -2.645
H -0.293 0.773 -3.001
H 0.921 1.915 -0.975